## Isomers (computed, isolated molecules, 298.15 K)

### C7H12ClOP (±0.8 kJ/mol)

isomer: relative enthalpy (kJ/mol)
C=CO[C@H](Cl)/C=C\P(C)C: 0
C=CO[C@H](Cl)/C=C/P(C)C: 0

### CHFN4 (±1.2 kJ/mol)

Fc1nn[nH]n1: 0
Fc1nnn[nH]1: 17

### C14H13F3N2O3S (±4 kJ/mol)

C[C@H](NS(=O)(=O)c1ccccc1C(F)(F)F)Oc1cccnc1: 0
COc1ccnn1C(=O)c1c(S)cccc1CCOC(F)(F)F: 25